**Enthalpies of homolysis, computed (isolated molecules, 298.15 K, some bonds left out, ±0.5 kcal/mol)**

**CCC(C)CCCl**

bond: radicals formed, enthalpy of homolysis (kcal/mol)
C-Cl: [CH2]CC(C)CC + [Cl] (chlorine atom), 85.2
C-C: [CH2]C (ethyl radical) + C[CH]CCCl, 87.0
C-C: C[CH]CC + [CH2]CCl, 87.1
C-C: CC[CH]CCCl + [CH3] (methyl radical), 88.1
C-C: [CH2]C(C)CC + [CH2]Cl, 88.5
C-C: [CH3] (methyl radical) + [CH2]C(C)CCCl, 89.1
C-H: CCC(C)C[CH]Cl + [H] (hydrogen atom), 97.0
C-H: CC[C](C)CCCl + [H] (hydrogen atom), 97.1
C-H: CCC(C)[CH]CCl + [H] (hydrogen atom), 97.7
C-H: C[CH]C(C)CCCl + [H] (hydrogen atom), 98.8
C-H: [CH2]CC(C)CCCl + [H] (hydrogen atom), 100.9
C-H: [CH2]C(CC)CCCl + [H] (hydrogen atom), 101.2

**CCC(C)CCF**

C-C: [CH2]C (ethyl radical) + C[CH]CCF, 86.0
C-C: CC[CH]CCF + [CH3] (methyl radical), 87.2
C-C: C[CH]CC + [CH2]CF, 87.4
C-C: [CH3] (methyl radical) + [CH2]C(C)CCF, 88.4
C-C: [CH2]C(C)CC + [CH2]F, 91.0
C-H: CC[C](C)CCF + [H] (hydrogen atom), 96.4
C-H: C[CH]C(C)CCF + [H] (hydrogen atom), 98.0
C-H: CCC(C)C[CH]F + [H] (hydrogen atom), 98.5
C-H: CCC(C)[CH]CF + [H] (hydrogen atom), 98.8
C-H: [CH2]CC(C)CCF + [H] (hydrogen atom), 100.2
C-H: [CH2]C(CC)CCF + [H] (hydrogen atom), 101.0
C-F: [CH2]CC(C)CC + [F] (fluorine atom), 112.5

**CCC(C)CCSC**

C-S: [CH2]CC(C)CC + C[S], 72.8
C-S: CCC(C)CC[S] + [CH3] (methyl radical), 73.2
C-C: [CH2]C(C)CC + [CH2]SC, 81.3
C-C: C[CH]CC + [CH2]CSC, 86.2
C-C: [CH2]C (ethyl radical) + C[CH]CCSC, 86.7
C-C: CC[CH]CCSC + [CH3] (methyl radical), 87.8
C-C: [CH3] (methyl radical) + [CH2]C(C)CCSC, 89.1
C-H: CCC(C)C[CH]SC + [H] (hydrogen atom), 92.2
C-H: [CH2]SCCC(C)CC + [H] (hydrogen atom), 93.3
C-H: CC[C](C)CCSC + [H] (hydrogen atom), 96.7
C-H: CCC(C)[CH]CSC + [H] (hydrogen atom), 97.6
C-H: C[CH]C(C)CCSC + [H] (hydrogen atom), 98.5
C-H: [CH2]CC(C)CCSC + [H] (hydrogen atom), 100.6
C-H: [CH2]C(CC)CCSC + [H] (hydrogen atom), 101.5

**CCC(C)N[N+](=O)[O-]**

N-N: CCC(C)[NH] + O=[N+][O-], 51.3
C-C: [CH2]C (ethyl radical) + C[CH]N[N+](=O)[O-], 83.6
C-C: CC[CH]N[N+](=O)[O-] + [CH3] (methyl radical), 84.9
C-C: [CH3] (methyl radical) + [CH2]C(C)N[N+](=O)[O-], 90.4
C-N: C[CH]CC + [NH][N+](=O)[O-], 91.4
C-H: CC[C](C)N[N+](=O)[O-] + [H] (hydrogen atom), 95.8
C-H: C[CH]C(C)N[N+](=O)[O-] + [H] (hydrogen atom), 99.7
N-H: CCC(C)[N][N+](=O)[O-] + [H] (hydrogen atom), 99.9
C-H: [CH2]CC(C)N[N+](=O)[O-] + [H] (hydrogen atom), 101.3
C-H: [CH2]C(CC)N[N+](=O)[O-] + [H] (hydrogen atom), 102.8

**CCC(C)OOC**

O-O: CCC(C)[O] + C[O] (methoxy radical), 39.4
C-O: CCC(C)O[O] + [CH3] (methyl radical), 65.9
C-O: C[CH]CC + CO[O], 70.2
C-C: [CH3] (methyl radical) + [CH2]C(C)OOC, 90.7
C-H: C[CH]C(C)OOC + [H] (hydrogen atom), 99.3
C-H: [CH2]CC(C)OOC + [H] (hydrogen atom), 101.4
C-H: [CH2]C(CC)OOC + [H] (hydrogen atom), 103.0

**CCC(C)OP(=O)(O)O**

C-C: [CH2]C (ethyl radical) + C[CH]OP(=O)(O)O, 90.0
C-C: CC[CH]OP(=O)(O)O + [CH3] (methyl radical), 91.3
C-C: [CH3] (methyl radical) + [CH2]C(C)OP(=O)(O)O, 91.7
C-O: C[CH]CC + [O]P(=O)(O)O, 95.8
C-H: CC[C](C)OP(=O)(O)O + [H] (hydrogen atom), 98.3
C-H: C[CH]C(C)OP(=O)(O)O + [H] (hydrogen atom), 99.9
C-H: [CH2]CC(C)OP(=O)(O)O + [H] (hydrogen atom), 101.8
C-H: [CH2]C(CC)OP(=O)(O)O + [H] (hydrogen atom), 103.3
O-H: CCC(C)OP([O])(=O)O + [H] (hydrogen atom), 113.8
O-P: CCC(C)[O] + O=[P](O)O, 115.1
O-P: CCC(C)O[P](=O)O + [OH] (hydroxyl radical), 123.3

**CCC(C)OS(=O)(=O)O**

O-S: CCC(C)[O] + O=[S](=O)O, 87.0
C-C: [CH2]C (ethyl radical) + C[CH]OS(=O)(=O)O, 91.1
C-C: [CH3] (methyl radical) + [CH2]C(C)OS(=O)(=O)O, 91.5
C-C: CC[CH]OS(=O)(=O)O + [CH3] (methyl radical), 92.4
O-S: CCC(C)O[S](=O)=O + [OH] (hydroxyl radical), 93.1
C-O: C[CH]CC + [O]S(=O)(=O)O, 93.1
C-H: C[CH]C(C)OS(=O)(=O)O + [H] (hydrogen atom), 99.6
C-H: CC[C](C)OS(=O)(=O)O + [H] (hydrogen atom), 100.0
C-H: [CH2]CC(C)OS(=O)(=O)O + [H] (hydrogen atom), 102.2
C-H: [CH2]C(CC)OS(=O)(=O)O + [H] (hydrogen atom), 103.2
O-H: CCC(C)OS([O])(=O)=O + [H] (hydrogen atom), 108.6

**CCC(C)P(C)(C)=O**

C-P: C[CH]CC + C[P](C)=O, 81.7
C-C: [CH2]C (ethyl radical) + C[CH]P(C)(C)=O, 84.8
C-P: CCC(C)[P](C)=O + [CH3] (methyl radical), 85.3
C-C: CC[CH]P(C)(C)=O + [CH3] (methyl radical), 86.2
C-C: [CH3] (methyl radical) + [CH2]C(C)P(C)(C)=O, 87.9
C-H: CC[C](C)P(C)(C)=O + [H] (hydrogen atom), 94.5
C-H: C[CH]C(C)P(C)(C)=O + [H] (hydrogen atom), 96.7
C-H: [CH2]C(CC)P(C)(C)=O + [H] (hydrogen atom), 99.0
C-H: [CH2]CC(C)P(C)(C)=O + [H] (hydrogen atom), 101.3
C-H: [CH2]P(C)(=O)C(C)CC + [H] (hydrogen atom), 102.6